## Isomers (computed, gas phase, 298.15 K)

### C12H9N5O3S (±0.9 kcal/mol)

isomer	ΔH relative to the lowest isomer listed (kcal/mol)
O=C(c1ccccc1)[C@H](c1nnno1)c1ncsc1NO	0.0
CC(=O)c1cc2nc(/N=N/c3cnon3)c(CO)cc2s1	1.0

### C7H12O2 (±0.19 kcal/mol)

isomer	ΔH relative to the lowest isomer listed (kcal/mol)
O[C@H](C[C@@H]1CO1)C1CC1	0.1
O[C@H](C[C@H]1CO1)C1CC1	0.0

### C11H14N6O2S (±0.9 kcal/mol)

isomer	ΔH relative to the lowest isomer listed (kcal/mol)
C1CC[C@H]2c3[nH]nnc3[C@@H](OCc3nnon3)S[C@@H]2C1	96.5
N#C[C@H]1C[C@H](C(=O)Nc2csnn2)CCN(/C=N/O)C1	69.8
CNc1ncnc(N(CN)C(=O)c2ccsc2CO)n1	0.0
Nc1c(CNC(=O)[C@H]2CNCOC2)nnc2ncsc12	24.5

### C7H9NO2 (±0.2 kcal/mol)

isomer	ΔH relative to the lowest isomer listed (kcal/mol)
CC(=O)/N=C/C=C\[C@H]1CO1	2.2
CC(=O)/N=C/C=C/[C@H]1CO1	0.0
CC(=O)/N=C\C=C/[C@H]1CO1	4.3
CC(=O)/N=C\C=C\[C@H]1CO1	1.8

### C7H14O3S (±0.2 kcal/mol)

isomer	ΔH relative to the lowest isomer listed (kcal/mol)
CC[C@H]1C[C@H](S(C)(=O)=O)CO1	0.6
CC[C@H]1C[C@@H](S(C)(=O)=O)CO1	0.0

### C8H10F3NO2 (±0.6 kcal/mol)

isomer	ΔH relative to the lowest isomer listed (kcal/mol)
C=C[C@H](CC(=O)O)N/C=C/C(F)(F)F	32.8
CC(=O)N/C=C\[C@H]1C[C@@H]1OC(F)(F)F	41.8
CC(=O)NCC(=O)/C=C/CC(F)(F)F	20.1
CC(=O)N[C@H]1CCC=C1OC(F)(F)F	22.6
CC(=O)N1CC[C@H](C(F)(F)F)CC1=O	0.0
CC(=O)N[C@H]1CC[C@H](C(F)(F)F)C1=O	7.1

### C7H7F3O3 (±0.6 kcal/mol)

isomer	ΔH relative to the lowest isomer listed (kcal/mol)
OC(O)(CC(F)(F)F)c1ccco1	0.0
O=C(/C=C/[C@H]1CO1)COC(F)(F)F	37.7
FC(F)(F)OCOCc1ccco1	15.7
O=C[C@H](/C=C/[C@H]1CO1)OC(F)(F)F	43.2
C#C[C@H](O)CC(=O)COC(F)(F)F	40.0
C=C(CO/C=C/C(F)(F)F)C(=O)O	9.6
C#C[C@H](COC(F)(F)F)OC(C)=O	27.1
CC(=O)/C=C/C(=O)COC(F)(F)F	9.8

### C2H6FNO (±0.2 kcal/mol)

isomer	ΔH relative to the lowest isomer listed (kcal/mol)
N[C@H](O)CF	15.7
C[C@](N)(O)F	0.0
N[C@H](F)CO	12.7
OCNCF	18.1